## Enthalpies of isomers (computed, gas phase, 298.15 K)

### C13H14FNO (±0.3 kcal/mol)

isomer                      enthalpy above the lowest of these (kcal/mol)
CC#CC/N=C(\Cc1ccc(F)cc1)OC  0.0
CC#CC/N=C(/Cc1ccc(F)cc1)OC  4.0

### C7H13BrO (±0.4 kcal/mol)

isomer                     enthalpy above the lowest of these (kcal/mol)
OC[C@H]1CC[C@H](Br)CC1     0.0
C=C(C)[C@@H](Br)CCOC       27.2
C=CCCC[C@@H](Br)OC         27.6
CC(C)[C@@H](Br)C[C@H]1CO1  28.8

### C14H19N7OS (±0.3 kcal/mol)

isomer                                                   enthalpy above the lowest of these (kcal/mol)
CCO[C@@H]1N[C@H]2NCC[C@@H](/C=N/c3cnnc4scnc34)[C@H]2N1   0.0
CCO[C@@H]1N[C@H]2NCC[C@@H](/C=N\c3cnnc4scnc34)[C@H]2N1   3.5
CCO[C@@H]1N[C@@H]2NCC[C@H](/C=N/c3cnnc4scnc34)[C@H]2N1   3.6
CCO[C@@H]1N[C@@H]2NCC[C@@H](/C=N\c3cnnc4scnc34)[C@H]2N1  8.0

### C11H12OS (±0.6 kcal/mol)

isomer                       enthalpy above the lowest of these (kcal/mol)
CC(=O)CC(=S)Cc1ccccc1        0.0
C=CCSC(=O)Cc1ccccc1          0.8
CC(=O)c1ccc(C2CC2)cc1S       6.6
SC1=CCC[C@@H]1Oc1ccccc1      7.3
COc1ccc(C2=C[C@@H](S)C2)cc1  29.5
C#Cc1ccccc1SCOCC             41.1
C#CCCc1cccc([S@@](C)=O)c1    46.1
COc1ccc(C2=C[C@@H]2SC)cc1    54.0

### C9H20N2O2S (±0.2 kcal/mol)

isomer                                 enthalpy above the lowest of these (kcal/mol)
CC(C)[C@@]1(S(N)(=O)=O)CCC[C@H](N)C1   0.0
CC(C)[C@@]1(S(N)(=O)=O)CCC[C@@H](N)C1  1.9

### C14H14O (±0.2 kcal/mol)

isomer                      enthalpy above the lowest of these (kcal/mol)
C#CC/C=C/c1cccc(CC(C)=O)c1  0.0
C#CC/C=C\c1cccc(CC(C)=O)c1  1.8